## Computed isomers (gas phase, 298.15 K)

### C15H12N2O3S (±0.3 kcal/mol)

isomer: ΔH relative to the lowest isomer listed (kcal/mol)
O=C(/C=C(/S)c1ccccc1)Nc1ccccc1[N+](=O)[O-]: 3.4
O=C(/C=C(\S)c1ccccc1)Nc1ccccc1[N+](=O)[O-]: 0.0

### C11H21NO4S2 (±0.8 kcal/mol)

O=S(=O)(CS)[C@@H]1C[C@H]1NC[C@@H]1CCO[C@@H](O)CC1: 25.0
CCO[C@@H]1CC[C@@](OC)(S(N)(=O)=O)[C@H]2SCC[C@@H]12: 0.0